## Calculated enthalpies of isomers (gas phase, 298.15 K, from a machine-learned potential, ±1 kJ/mol)

### C7H14O3

isomer: ΔH relative to the lowest isomer listed (kJ/mol)
- CC(C)[C@@H]1CO[C@H](OO)C1: 0.0
- CC(C)[C@@H]1CO[C@@H](OO)C1: 0.9

### C12H18N2O4

- C#CN1C[C@@](O)(C(C)C)[C@@]1(N)COC(=O)CC=O: 0.0
- C#CN1C[C@@](O)(C(C)C)[C@]1(N)COC(=O)CC=O: 12.4